Geometry (computed, isolated molecules, Å, at the energy minimum)

**CS(=O)(=O)[C@@H]1C[C@H](SCO)C1, C6H12O3S2**

23
CS(=O)(=O)[C@@H]1C[C@H](SCO)C1 C6H12O3S2
O -2.210 1.507 -0.261
H 1.395 -1.614 2.860
C 0.978 -0.773 0.032
H -1.451 1.509 0.337
H 0.738 -0.180 3.695
S 1.131 0.258 1.459
H -0.626 -2.323 -0.228
H 1.927 -0.110 -1.896
O 2.503 0.642 1.608
H -1.223 -0.709 0.220
H 1.727 -1.557 0.115
H -2.482 2.259 -2.127
C -1.744 1.688 -1.566
C 1.038 0.030 -1.291
H -0.331 -1.155 2.650
H 0.884 1.093 -1.123
S -1.571 0.180 -2.566
C -0.450 -1.254 -0.314
H -0.803 2.239 -1.582
C -0.242 -0.709 -1.750
O 0.125 1.290 1.366
H 0.004 -1.515 -2.439
C 0.683 -0.796 2.800

Rotational constants (GHz): 1.592, 0.549, 0.492

**CS(=O)(=O)[C@H]1C[C@H](SCc2cnc(NO)s2)CCCN1, C11H19N3O3S3**

39
CS(=O)(=O)[C@H]1C[C@H](SCc2cnc(NO)s2)CCCN1 C11H19N3O3S3
H 0.692 -1.199 -1.818
C 4.595 0.243 -0.843
S -2.221 0.746 -1.835
C -0.470 0.462 0.192
H -1.384 -1.746 2.201
S 0.320 -2.203 0.336
H -2.703 1.864 0.693
N 5.697 1.031 -1.180
H -4.533 0.641 -1.454
H 0.139 0.501 -0.712
C 1.297 -1.792 -1.132
H 6.106 1.410 -0.333
H -1.935 0.076 3.890
C -0.751 -0.872 2.388
H -3.889 -0.876 -2.172
C -3.862 0.210 -2.190
O 5.295 2.128 -1.988
C 3.409 -1.225 0.255
C 2.593 -1.111 -0.827
H 1.468 -2.757 -1.611
H -4.082 0.580 -3.188
H -3.430 -0.629 2.025
C -2.976 0.365 2.060
O -1.313 0.023 -2.685
O -2.198 2.183 -1.834
N 4.549 -0.449 0.251
H -1.141 1.225 2.838
C 0.105 -0.585 1.140
H -0.392 1.450 0.650
H -2.136 -0.871 -0.155
C -1.939 0.205 -0.148
H -0.079 -1.159 3.196
H -3.671 1.011 2.595
H 3.203 -1.858 1.105
H 5.845 2.033 -2.769
S 3.269 0.045 -1.930
N -2.909 0.872 0.692
C -1.664 0.266 2.849
H 1.092 -0.239 1.449

Rotational constants (GHz): 0.403, 0.154, 0.132

**CS(=O)(=O)[C@H]1C[C@]2(N(C/C=N/O)c3cccc(Cl)c3)CCOC[C@@H]12, C16H21ClN2O4S**

45
CS(=O)(=O)[C@H]1C[C@]2(N(C/C=N/O)c3cccc(Cl)c3)CCOC[C@@H]12 C16H21ClN2O4S
H 0.968 -1.424 -2.473
H -3.706 0.966 1.667
H -2.328 1.470 2.676
N -0.567 -2.783 -2.316
H 2.356 -0.462 -0.544
H 1.227 2.863 -0.522
O 0.289 -3.611 -3.054
C 0.337 2.249 -0.702
H 2.066 -2.069 3.470
S -2.279 2.291 0.463
C 0.426 1.677 1.311
H -1.599 -2.458 0.201
C 1.107 -1.160 1.795
H -2.125 0.149 1.469
H -0.222 -4.420 -3.132
C -0.628 -3.293 1.888
H 1.272 2.237 1.708
C -0.029 -1.649 -2.104
C -2.625 1.083 1.705
N -0.154 -0.206 -0.093
H -0.963 0.251 -1.949
H 2.954 0.543 -2.590
C 2.180 0.613 -0.550
C -0.511 2.639 0.522
O -2.600 1.719 -0.815
H 0.497 -4.002 3.575
C -0.802 -2.325 0.913
C 1.252 -2.147 2.762
Cl -1.728 -4.633 1.922
H -0.815 2.008 -2.561
C 0.768 0.932 -0.031
H -0.012 1.075 2.100
C 2.309 1.178 -1.988
O 1.066 1.225 -2.684
H -1.795 -1.012 -1.120
H 2.946 1.075 0.079
C -0.804 -0.622 -1.339
H 0.475 3.215 -2.626
C 0.387 -3.229 2.831
C 0.182 2.247 -2.208
O -2.926 3.507 0.870
H 2.755 2.178 -1.970
H 1.820 -0.353 1.778
C 0.064 -1.218 0.854
H -0.483 3.687 0.811

Rotational constants (GHz): 0.274, 0.167, 0.139